Computed vibrations of C[Si](C)(C)[C@@]1(Cl)C[C@H]1C(F)(F)CO[C@@H](C#N)C(N)=O, C11H17ClF2N2O2Si (isolated molecules, harmonic)

Frequencies (harmonic, cm-1): 24, 41, 49, 54, 60, 71, 100, 107, 119, 129, 140, 145, 151, 167, 185, 191, 207, 214, 222, 241, 262, 272, 292, 302, 325, 366, 382, 400, 415, 421, 481, 543, 555, 587, 612, 630, 643, 684, 685, 701, 706, 730, 735, 767, 777, 781, 865, 870, 870, 907, 933, 951, 952, 976, 1001, 1055, 1064, 1078, 1105, 1147, 1153, 1181, 1212, 1255, 1286, 1292, 1293, 1298, 1303, 1305, 1341, 1394, 1437, 1440, 1456, 1456, 1460, 1467, 1470, 1477, 1490, 1508, 1616, 1792, 2288, 3031, 3034, 3035, 3038, 3058, 3097, 3110, 3112, 3113, 3126, 3126, 3137, 3143, 3194, 3241, 3582, 3723
Zero-point energy: 718 kJ/mol
Entropy at 298.15 K (vibrations below 60 cm^-1 counted as 60): 667.8 J/(mol K)
Rotational constants (GHz): 0.396, 0.238, 0.218